Calculated positions (pm), a relaxed molecule. Atoms in no particular order

C1: at (-44.8, -53.0, 61.8)
H2: at (-117.4, -20.9, -11.9)
C3: at (115.3, 104.2, -37.4)
H4: at (-218.4, -285.7, 247.5)
H5: at (-346.8, -286.1, 30.6)
H6: at (152.0, -27.3, 132.0)
C7: at (396.8, 203.1, -250.0)
H8: at (479.6, 183.3, -182.1)
C9: at (77.7, 3.4, 59.1)
C10: at (-202.8, -214.1, 167.6)
C11: at (-321.5, -191.8, 79.6)
H12: at (-519.5, -145.9, 105.8)
H13: at (429.2, 268.6, -330.5)
H14: at (355.6, 110.6, -289.8)
H15: at (41.8, 135.7, -110.8)
N16: at (-436.1, -153.9, 162.5)
O17: at (149.2, 294.4, -251.8)
S18: at (266.3, 289.6, -161.3)
H19: at (-7.1, -180.1, 231.2)
H20: at (-419.8, -63.1, 204.1)
H21: at (-298.6, -119.8, 0.6)
C22: at (236.1, 161.7, -42.7)
H23: at (316.3, 140.5, 27.0)
C24: at (-83.3, -153.2, 158.9)

Bonds of each atom but hydrogen, with their lengths:
C1: H2 108.3, C9 134.9, C24 144.7
C3: C9 144.5, H15 108.5, C22 133.9
C7: H8 108.9, H13 108.7, H14 108.8, S18 179.9
C9: C1 134.9, C3 144.5, H6 108.5
C10: H4 108.4, C11 149.4, C24 134.4
C11: H5 109.2, C10 149.4, N16 146.4, H21 109.3
N16: C11 146.4, H12 101.2, H20 101.2
O17: S18 148.1
S18: C7 179.9, O17 148.1, C22 177.0
C22: C3 133.9, S18 177.0, H23 108.3
C24: C1 144.7, C10 134.4, H19 108.4

Double bonds: C1=C9, C3=C22, C10=C24, O17=S18

C22=C3 E: S18 and C9 on opposite sides
C9=C1 E: C3 and C24 on opposite sides
C24=C10 Z: C1 and C11 on the same side

SMILES: C[S@@](=O)/C=C/C=C/C=C\CN

Atoms in the order of the SMILES: C7, S18, O17, C22, C3, C9, C1, C24, C10, C11, N16